Calculated proton affinities (gas phase, 298.15 K, from a machine-learned potential, ±0.6 kcal/mol)

CSCN(C)C(=O)CC(F)(F)F:

| ion formed | atom | proton affinity (kcal/mol) |
| --- | --- | --- |
| CSCN(C)C(=[OH+])CC(F)(F)F | O | 211.0 |
| C[SH+]CN(C)C(=O)CC(F)(F)F | S | 201.6 |

COC(=O)c1ccc(C2CC2)cc1:

| ion formed | atom | proton affinity (kcal/mol) |
| --- | --- | --- |
| COC(=[OH+])c1ccc(C2CC2)cc1 | O | 207.3 |

C[Si](C)(C)C1COCC(CCCc2nnco2)C1:

| ion formed | atom | proton affinity (kcal/mol) |
| --- | --- | --- |
| C[Si](C)(C)C1COCC(CCCc2n[nH+]co2)C1 | N | 211.8 |
| C[Si](C)(C)C1C[OH+]CC(CCCc2nnco2)C1 | O | 208.7 |